# Geometry (computed, isolated molecules, Å, at the energy minimum)

## C#CC[SiH2]OCc1ccncc1, C9H11NOSi

23
C9H11NOSi
H -0.122 3.644 1.097
C -0.737 2.302 2.594
C 0.616 -0.993 -2.088
C -1.577 1.664 3.180
C 0.311 3.003 1.867
N -0.280 -3.014 -3.044
C 0.520 -1.948 -3.096
C -1.003 -2.251 -0.883
H 2.052 0.918 2.116
H 0.177 -0.689 1.102
H 1.118 -1.850 -3.993
H 2.563 2.547 0.375
C -0.124 -0.165 0.189
O 0.770 0.895 -0.089
H -1.670 -4.015 -1.906
H -1.126 0.235 0.361
C -1.025 -3.147 -1.941
H -1.633 -2.420 -0.019
H 0.873 3.649 2.546
H -2.327 1.130 3.708
Si 1.502 1.796 1.063
C -0.162 -1.143 -0.951
H 1.283 -0.150 -2.187

Rotational constants (GHz): 1.955, 0.369, 0.319

## C#C[SiH2]OC, C3H6OSi

11
C3H6OSi
H -0.286 -0.027 -2.116
H 0.802 2.480 1.000
H -0.400 1.199 1.242
H -1.715 -2.920 1.371
C -1.127 -2.280 0.760
H 1.750 -1.180 -1.465
C -0.451 -1.554 0.061
H -0.449 2.201 -0.224
O 1.101 0.821 -0.140
Si 0.565 -0.458 -0.991
C 0.209 1.719 0.502

Rotational constants (GHz): 7.232, 2.592, 2.033